Computed bonds broken and formed (isolated molecules, 298.15 K, bond dissociation enthalpies in kcal/mol, machine-learned potential, ±0.5 kcal/mol):

CC(=O)CC(=O)OCCN + hydrogen bromide (Br) -> CC(=O)CBr + NCCOC=O
Broken: C-C in CC(=O)CC(=O)OCCN 85.8, Br-H in hydrogen bromide (Br) 87.2
Formed: C-Br in CC(=O)CBr 62.5, C-H in NCCOC=O 98.9
ΔH = 173.0 - 161.4 = 11.6 kcal/mol